Computed geometry (gas phase, Å, at the energy minimum):

30
C13H13NO2S
C 1.1193 1.3822 -1.1848
C -0.0055 -2.6074 -0.4429
C -0.2186 -1.2439 1.8910
C 1.8273 -0.3860 -2.7640
H -3.0844 -0.2166 0.6334
H 1.4300 -2.4983 2.4577
S 0.8086 0.9882 -2.8279
C 0.7327 -2.2357 1.6721
H -1.6509 -1.4375 -1.1565
H 1.9670 -0.9987 -3.6383
O -2.3646 0.5691 2.3329
C 1.9690 0.4720 -0.6169
H 3.0387 -1.3538 -1.2638
H -0.1128 3.1327 -1.2420
H 0.0969 -3.1664 -1.3642
C 0.4606 2.5547 -0.5153
H -2.5420 2.1247 0.1904
C -1.7509 1.3727 0.1213
C -0.9859 -1.6334 -0.3248
N 0.8565 -2.9157 0.5306
C -1.1001 -0.9234 0.8682
H 1.1997 3.2033 -0.0490
O -0.1707 2.1361 1.7402
H 2.2799 0.5243 0.4164
H -0.2733 -0.7404 2.8446
C -2.1350 0.1752 1.0021
C 2.3794 -0.5410 -1.5248
C -0.4656 2.0371 0.5643
H -1.6369 1.1578 2.5726
H -1.6683 1.0681 -0.9223

Structure: O=C(Cc1cccs1)C[C@H](O)c1ccncc1

27
C9H12BNO4
H 2.2063 -2.2937 -0.2283
H 0.1731 -0.7996 -4.3966
O -0.4077 1.2685 3.1557
H 0.8041 1.6651 1.5211
C 1.7138 -1.9672 -1.1344
C -0.2615 1.5742 1.7661
H -0.2539 -2.9100 0.5530
H 0.1050 0.4692 3.3134
O -1.0741 3.4574 0.2680
C 2.4474 -1.7483 -2.2925
C 0.5956 -1.1323 -3.4573
H -1.9043 0.3213 1.1237
N 1.9133 -1.3375 -3.4467
C -0.1555 -0.8584 1.0858
H -1.2980 3.1686 3.3970
H -0.7919 0.7451 -0.1626
C -0.2263 -1.3230 -2.3514
H 3.5173 -1.9109 -2.2967
H -1.2897 -1.1408 -2.4297
C -0.4884 -1.9537 0.0893
B -0.9636 2.9752 1.5352
H -1.5041 4.3150 0.2466
O 0.6502 -1.0503 1.9744
C 0.3374 -1.7552 -1.1568
C -0.8439 0.4703 0.8944
H -1.5488 -1.9203 -0.1601
O -1.4520 3.6713 2.5894

Structure: O=C(Cc1ccncc1)C[C@H](O)B(O)O

30
C12H15NO2
C -0.3686 -2.7003 -1.7162
C 0.6012 0.4399 0.4795
H -1.8409 -3.2745 -3.1687
C 0.3500 3.4947 1.7831
C -0.1024 -2.5664 -0.3554
N -2.5945 -3.4935 -1.2691
H 1.2841 -2.0983 1.2037
H 0.0646 1.6906 -1.1727
C -2.3311 -3.3620 0.0316
C -0.0602 4.2376 0.5388
O 2.0526 -0.2887 -1.2761
H -0.9234 4.8829 0.5920
H -0.2335 3.6380 2.6795
C 1.2260 -2.0324 0.1170
H -0.9677 -2.8241 1.6012
H 0.3808 -2.4431 -2.4528
H 1.0867 0.5384 1.4558
O 1.8354 2.3466 -0.3471
C -0.2855 2.7601 0.6373
H 1.4091 3.3493 1.9293
C -1.1163 -2.9062 0.5328
H 0.7346 4.5652 -0.1123
H -1.3084 2.4364 0.7790
H -3.1305 -3.6337 0.7089
C 1.3693 -0.5847 -0.3162
H 2.3049 1.7313 -0.9200
C 0.5361 1.8066 -0.1896
H -0.4032 0.0493 0.6671
H 2.0459 -2.5958 -0.3243
C -1.6150 -3.1633 -2.1162

Structure: O=C(Cc1ccncc1)C[C@H](O)C1CC1